Vibrations, computed (isolated molecules, harmonic)

NCc1ccc2c(/C=C\c3nnon3)cccc2c1, C14H12N4O:

Harmonic vibrations (cm^-1): 18, 26, 47, 64, 85, 128, 145, 193, 207, 230, 266, 282, 313, 344, 407, 426, 480, 483, 502, 544, 559, 586, 630, 653, 659, 662, 698, 722, 734, 768, 796, 803, 831, 838, 854, 870, 906, 933, 940, 949, 987, 990, 998, 1000, 1035, 1045, 1074, 1076, 1094, 1173, 1174, 1179, 1193, 1205, 1239, 1278, 1290, 1308, 1334, 1372, 1396, 1411, 1412, 1433, 1460, 1486, 1505, 1514, 1542, 1561, 1628, 1640, 1658, 1678, 1700, 2998, 3057, 3151, 3161, 3176, 3182, 3183, 3199, 3203, 3204, 3500, 3590
Zero-point energy: 630 kJ/mol
Entropy at 298.15 K (vibrations below 60 cm^-1 counted as 60): 527.7 J/(mol K)
Rotational constants (GHz): 0.907, 0.183, 0.171

CC(C)(COC(F)(F)F)[C@@]12CC[C@@H]1SCN[C@@H]2Oc1cscn1, C14H19F3N2O2S2:

Harmonic vibrations (cm^-1): 13, 21, 24, 42, 66, 73, 106, 117, 120, 145, 186, 197, 205, 247, 251, 283, 292, 301, 334, 335, 344, 358, 377, 396, 431, 436, 441, 464, 475, 501, 522, 546, 587, 599, 626, 630, 641, 674, 688, 692, 703, 712, 755, 770, 808, 823, 852, 878, 899, 901, 914, 924, 941, 944, 950, 962, 968, 984, 1002, 1022, 1042, 1055, 1080, 1092, 1106, 1139, 1149, 1163, 1178, 1192, 1211, 1230, 1244, 1253, 1257, 1263, 1270, 1272, 1286, 1297, 1305, 1310, 1327, 1338, 1363, 1400, 1411, 1419, 1424, 1446, 1463, 1474, 1482, 1489, 1500, 1506, 1508, 1520, 1523, 1531, 1567, 3031, 3036, 3054, 3069, 3080, 3086, 3102, 3106, 3112, 3116, 3118, 3127, 3131, 3139, 3146, 3155, 3235, 3285, 3552
Zero-point energy: 869 kJ/mol
Entropy at 298.15 K (vibrations below 60 cm^-1 counted as 60): 634.5 J/(mol K)
Rotational constants (GHz): 0.249, 0.216, 0.139

CC(C)(COC(F)(F)F)[C@@]12CC[C@@H]1SCN[C@H]2Oc1cscn1, C14H19F3N2O2S2:

Harmonic vibrations (cm^-1): 10, 20, 36, 47, 55, 67, 110, 119, 124, 145, 155, 186, 195, 206, 216, 250, 271, 285, 303, 315, 333, 354, 374, 396, 404, 441, 457, 468, 486, 504, 523, 540, 588, 626, 627, 631, 666, 671, 689, 697, 714, 721, 752, 766, 816, 840, 855, 876, 895, 897, 911, 924, 942, 951, 962, 969, 972, 987, 998, 1010, 1020, 1039, 1076, 1085, 1105, 1113, 1168, 1179, 1185, 1193, 1214, 1230, 1232, 1238, 1255, 1262, 1268, 1273, 1284, 1286, 1296, 1314, 1323, 1336, 1354, 1380, 1404, 1415, 1420, 1436, 1446, 1472, 1489, 1494, 1503, 1505, 1508, 1522, 1529, 1530, 1572, 3008, 3037, 3040, 3060, 3072, 3087, 3090, 3094, 3095, 3105, 3109, 3133, 3134, 3145, 3167, 3172, 3238, 3273, 3539
Zero-point energy: 867 kJ/mol
Entropy at 298.15 K (vibrations below 60 cm^-1 counted as 60): 642.8 J/(mol K)
Rotational constants (GHz): 0.235, 0.229, 0.142

CC(C)(COC(F)(F)F)[C@@]12CC[C@H]1SCN[C@@H]2Oc1cscn1, C14H19F3N2O2S2:

Harmonic vibrations (cm^-1): 9, 21, 36, 53, 60, 86, 92, 130, 144, 147, 188, 201, 208, 223, 238, 269, 275, 302, 320, 332, 353, 371, 382, 392, 415, 440, 442, 464, 474, 500, 505, 559, 597, 614, 626, 638, 649, 664, 674, 691, 706, 716, 756, 757, 805, 816, 852, 876, 888, 894, 903, 908, 931, 942, 943, 956, 962, 990, 995, 1006, 1034, 1049, 1069, 1075, 1131, 1138, 1157, 1179, 1182, 1195, 1208, 1220, 1234, 1244, 1255, 1260, 1268, 1277, 1287, 1297, 1314, 1327, 1339, 1356, 1388, 1398, 1404, 1406, 1417, 1443, 1445, 1485, 1488, 1491, 1501, 1507, 1512, 1516, 1530, 1534, 1574, 2997, 3031, 3048, 3050, 3093, 3098, 3101, 3106, 3119, 3124, 3130, 3137, 3141, 3156, 3176, 3178, 3238, 3275, 3551
Zero-point energy: 869 kJ/mol
Entropy at 298.15 K (vibrations below 60 cm^-1 counted as 60): 636.3 J/(mol K)
Rotational constants (GHz): 0.335, 0.131, 0.114

CC/C=C/CCN, C6H13N:

Harmonic vibrations (cm^-1): 44, 88, 124, 164, 213, 244, 278, 371, 410, 448, 507, 780, 812, 839, 897, 901, 921, 987, 1003, 1046, 1096, 1110, 1122, 1169, 1176, 1231, 1283, 1321, 1326, 1341, 1358, 1388, 1413, 1426, 1480, 1490, 1506, 1512, 1523, 1653, 1724, 2970, 3028, 3035, 3036, 3072, 3076, 3090, 3113, 3117, 3118, 3128, 3500, 3589
Zero-point energy: 482 kJ/mol
Entropy at 298.15 K (vibrations below 60 cm^-1 counted as 60): 386.6 J/(mol K)
Rotational constants (GHz): 4.899, 1.188, 1.020

CC/C=C\CCN, C6H13N:

Harmonic vibrations (cm^-1): 37, 51, 130, 195, 234, 270, 291, 339, 421, 525, 589, 732, 801, 839, 868, 903, 911, 989, 1008, 1045, 1071, 1100, 1116, 1161, 1176, 1237, 1283, 1306, 1338, 1340, 1359, 1410, 1424, 1445, 1482, 1496, 1507, 1513, 1520, 1651, 1711, 2974, 3032, 3036, 3043, 3077, 3096, 3109, 3118, 3120, 3124, 3145, 3496, 3585
Zero-point energy: 483 kJ/mol
Entropy at 298.15 K (vibrations below 60 cm^-1 counted as 60): 384.4 J/(mol K)
Rotational constants (GHz): 3.850, 1.583, 1.274